## Calculated heats of reaction (gas phase, 298.15 K, ±0.7 kcal/mol)

{"reaction": "CCNC(=O)OCC(=O)OC + ClCl ⇌ CCNC(=O)OC(Cl)C(=O)OC + Cl", "type": "chlorination of a saturated carbon", "heat_of_reaction_kcal_per_mol": -25.4, "gibbs_energy_of_reaction_kcal_per_mol": -24.7}
{"reaction": "CCNC(=O)OCC(=O)OC + ClCl ⇌ COC(=O)COC(=O)NCCCl + Cl", "type": "chlorination of a saturated carbon", "heat_of_reaction_kcal_per_mol": -29.0, "gibbs_energy_of_reaction_kcal_per_mol": -28.0}